**Computed isomers of C17H34NO2PS2 (isolated molecules, 298.15 K, machine-learned potential, ±1.4 kJ/mol)**

isomer: ΔH relative to the lowest isomer listed (kJ/mol)
CP(C)[C@@H]1C[C@@](S)(CCN)[C@@H]2CCCCO[C@]2(OC(C)(C)C)S1: 21
CP(C)[C@@H]1C[C@@](S)(CCN)[C@H]2CCCCO[C@@]2(OC(C)(C)C)S1: 41
CP(C)[C@@H]1C[C@@](S)(CCN)[C@H]2CCCCO[C@]2(OC(C)(C)C)S1: 10
CP(C)[C@@H]1C[C@@](S)(CCN)[C@@H]2CCCCO[C@@]2(OC(C)(C)C)S1: 0